Isomers (computed, gas phase, 298.15 K, from a machine-learned potential, ±0.013 eV)

C6H16Si

isomer	enthalpy above the lowest of these (eV)
CC(C)CCC[SiH3]	1.257
CC(C)(C)CC[SiH3]	1.152
CCC[Si](C)(C)C	0.000

C13H18FNO2

isomer	enthalpy above the lowest of these (eV)
CO[C@@H](c1c(F)cccc1/C=N\O)C(C)(C)C	0.108
CO[C@@H](c1c(F)cccc1/C=N/O)C(C)(C)C	0.000